# Enthalpies of homolysis, computed (isolated molecules, 298.15 K, some bonds left out, ±0.02 eV)

## CN(C)C1C(=O)NC1c1ccc(Cl)cc1

| bond | radicals formed | enthalpy of homolysis (eV) |
| --- | --- | --- |
| C-N | [CH3] (methyl radical) + C[N]C1C(=O)NC1c1ccc(Cl)cc1 | 3.347 |
| C-N | C[N]C + O=C1[CH]C(c2ccc(Cl)cc2)N1 | 3.534 |
| C-H | CN(C)[C]1C(=O)NC1c1ccc(Cl)cc1 + [H] (hydrogen atom) | 3.689 |
| C-H | CN(C)C1[C](c2ccc(Cl)cc2)NC1=O + [H] (hydrogen atom) | 3.705 |
| C-H | [CH2]N(C)C1C(=O)NC1c1ccc(Cl)cc1 + [H] (hydrogen atom) | 4.020 |
| C-Cl | CN(C)C1C(=O)NC1c1cc[c]cc1 + [Cl] (chlorine atom) | 4.207 |
| C-C | CN(C)C1[CH]NC1=O + Clc1cc[c]cc1 | 4.515 |
| C-H | CN(C)C1C(=O)NC1c1[c]cc(Cl)cc1 + [H] (hydrogen atom) | 4.922 |
| C-H | CN(C)C1C(=O)NC1c1c[c]c(Cl)cc1 + [H] (hydrogen atom) | 4.962 |

## CN(C)C1NC(=O)C1Cl

| bond | radicals formed | enthalpy of homolysis (eV) |
| --- | --- | --- |
| C-N | [CH3] (methyl radical) + C[N]C1NC(=O)C1Cl | 3.447 |
| C-Cl | CN(C)C1[CH]C(=O)N1 + [Cl] (chlorine atom) | 3.542 |
| C-N | C[N]C + O=C1N[CH]C1Cl | 3.574 |
| C-H | [CH2]N(C)C1NC(=O)C1Cl + [H] (hydrogen atom) | 4.062 |
| C-H | CN(C)[C]1NC(=O)C1Cl + [H] (hydrogen atom) | 4.078 |
| C-H | CN(C)C1NC(=O)[C]1Cl + [H] (hydrogen atom) | 4.160 |
| N-H | CN(C)C1[N]C(=O)C1Cl + [H] (hydrogen atom) | 4.746 |

## CN(C)C1NC(=O)C1OC(F)(F)F

| bond | radicals formed | enthalpy of homolysis (eV) |
| --- | --- | --- |
| C-N | [CH3] (methyl radical) + C[N]C1NC(=O)C1OC(F)(F)F | 3.512 |
| C-N | C[N]C + O=C1N[CH]C1OC(F)(F)F | 3.580 |
| C-H | [CH2]N(C)C1NC(=O)C1OC(F)(F)F + [H] (hydrogen atom) | 4.049 |
| C-H | CN(C)[C]1NC(=O)C1OC(F)(F)F + [H] (hydrogen atom) | 4.079 |
| C-O | CN(C)C1[CH]C(=O)N1 + [O]C(F)(F)F | 4.110 |
| C-H | CN(C)C1NC(=O)[C]1OC(F)(F)F + [H] (hydrogen atom) | 4.272 |
| N-H | CN(C)C1[N]C(=O)C1OC(F)(F)F + [H] (hydrogen atom) | 4.760 |
| C-F | CN(C)C1NC(=O)C1O[C](F)F + [F] (fluorine atom) | 5.555 |

## COC(=O)C1C(=O)NC1C#N

| bond | radicals formed | enthalpy of homolysis (eV) |
| --- | --- | --- |
| C-O | [CH3] (methyl radical) + N#CC1NC(=O)C1C([O])=O | 3.962 |
| C-H | COC(=O)C1[C](C#N)NC1=O + [H] (hydrogen atom) | 3.965 |
| C-C | CO[C]=O + N#CC1[CH]C(=O)N1 | 4.076 |
| C-H | COC(=O)[C]1C(=O)NC1C#N + [H] (hydrogen atom) | 4.345 |
| C-H | [CH2]OC(=O)C1C(=O)NC1C#N + [H] (hydrogen atom) | 4.352 |
| C-O | C[O] (methoxy radical) + N#CC1NC(=O)C1[C]=O | 4.442 |
| N-H | COC(=O)C1C(=O)[N]C1C#N + [H] (hydrogen atom) | 4.802 |
| C-C | COC(=O)C1[CH]NC1=O + [C]#N | 5.007 |